# Geometry, computed (gas phase, Å, at the energy minimum)

36
C11H15N5O5
C -1.1793 -0.4144 2.2767
C -1.7453 -1.3276 3.3171
H -3.8654 1.9370 -1.3859
O 0.8465 2.5864 -3.8041
N -0.2259 1.1782 -1.9714
H -0.0011 2.4775 -3.3348
C -0.2532 -0.3578 -0.1086
H -0.2077 -0.0392 2.6079
H -0.1251 -1.2233 4.6552
N 1.7512 -1.4638 0.6103
C -1.0109 -1.1289 0.9382
C -2.8165 1.8752 -1.6613
H 4.9114 -1.2226 -1.3828
N 3.9413 -1.1631 -1.1279
H -1.5318 -2.3043 5.1737
O 1.8848 -2.6317 0.2609
H -2.5520 0.7489 0.0930
H -2.3485 2.8514 -1.5215
O 3.9183 0.8286 -2.1669
C 3.2998 -0.0568 -1.5850
N -2.1974 0.8507 -0.8454
H -2.0049 -1.3755 0.5564
C -1.1044 -1.6327 4.4438
C 1.8426 0.0659 -1.3448
H -2.2032 1.1471 2.8675
H -2.7256 -1.7420 3.1059
H -2.7438 1.6101 -2.7127
O -2.0683 0.6844 2.0379
C -0.8786 0.5688 -0.9818
H 2.5984 1.8174 -3.1552
O 2.0698 -1.0136 1.6947
H -0.5132 -2.0800 1.1284
H 3.4469 -2.0196 -0.9537
N 1.6195 1.5738 -3.2277
C 1.0946 -0.5456 -0.3373
C 1.0771 0.9413 -2.1590
SMILES: C=C[C@H](O)Cc1c(NC)nc(NO)c(C(N)=O)c1[N+](=O)[O-]